Calculated heats of reaction (isolated molecules, 298.15 K, ±3 kJ/mol):

{"reaction": "CNC(=O)C(N)C1CC1 + methane, C → methylcyclopropane, CC1CC1 + CNC(=O)CN", "type": "exchange of groups with methane", "heat_of_reaction_kj_per_mol": 24.8}
{"reaction": "CNC(=O)C(N)C1CC1 + chlorine, ClCl → CNC(=O)C(N)C1CC1Cl + hydrogen chloride, Cl", "type": "chlorination of a saturated carbon", "heat_of_reaction_kj_per_mol": -115.3}
{"reaction": "CNC(=O)C(N)C1CC1 + hydrogen, [H][H] → CNC(=O)C(N)C(C)C", "type": "opening of the three-membered ring with hydrogen", "heat_of_reaction_kj_per_mol": -157.0}
{"reaction": "CNC(=O)C(N)C1CC1 + water, O → methylamine, CN + NC(C(=O)O)C1CC1", "type": "hydrolysis of the C(=O)-N bond", "heat_of_reaction_kj_per_mol": 36.9}
{"reaction": "CNC(=O)C(N)C1CC1 + chlorine, ClCl → NC(C(=O)NCCl)C1CC1 + hydrogen chloride, Cl", "type": "chlorination of a saturated carbon", "heat_of_reaction_kj_per_mol": -126.5}
{"reaction": "CNC(=O)C(N)C1CC1 + hydrogen, [H][H] → CCCC(N)C(=O)NC", "type": "opening of the three-membered ring with hydrogen", "heat_of_reaction_kj_per_mol": -149.6}
{"reaction": "CNC(=O)C(N)C1CC1 + methane, C → N-methylacetamide, CNC(C)=O + aminomethylcyclopropane, NCC1CC1", "type": "exchange of groups with methane", "heat_of_reaction_kj_per_mol": 30.2}
{"reaction": "O=[N+]([O-])c1cc(F)[nH]n1 + 3 hydrogen, [H][H] → Nc1cc(F)[nH]n1 + 2 water, O", "type": "reduction of the nitro group with hydrogen", "heat_of_reaction_kj_per_mol": -482.9}
{"reaction": "O=[N+]([O-])c1cc(F)[nH]n1 + nitric acid, O[N+](=O)[O-] → O=[N+]([O-])c1n[nH]c(F)c1[N+](=O)[O-] + water, O", "type": "nitration of the aromatic ring with nitric acid", "heat_of_reaction_kj_per_mol": -61.2}
{"reaction": "O=[N+]([O-])c1cc(F)[nH]n1 + chlorine, ClCl → O=[N+]([O-])c1n[nH]c(F)c1Cl + hydrogen chloride, Cl", "type": "chlorination of the aromatic ring", "heat_of_reaction_kj_per_mol": -83.8}
{"reaction": "C=CCC1CN1[N+](=O)[O-] + chlorine, ClCl → C=CCC1(Cl)CN1[N+](=O)[O-] + hydrogen chloride, Cl", "type": "chlorination of a saturated carbon", "heat_of_reaction_kj_per_mol": -114.3}
{"reaction": "C=CCC1CN1[N+](=O)[O-] + chlorine, ClCl → C=CC(Cl)C1CN1[N+](=O)[O-] + hydrogen chloride, Cl", "type": "chlorination of a saturated carbon", "heat_of_reaction_kj_per_mol": -118.4}
{"reaction": "C=CCC1CN1[N+](=O)[O-] + water, O → O=[N+]([O-])N1CC1CCCO", "type": "addition of water to the C=C bond", "heat_of_reaction_kj_per_mol": -33.3}
{"reaction": "C=CCC1CN1[N+](=O)[O-] + 1,3-butadiene, C=CC=C → O=[N+]([O-])N1CC1CC1CC=CCC1", "type": "Diels-Alder reaction with 1,3-butadiene", "heat_of_reaction_kj_per_mol": -165.1}
{"reaction": "C=CCC1CN1[N+](=O)[O-] + hydrogen, [H][H] → CCCC1CN1[N+](=O)[O-]", "type": "hydrogenation of the C=C bond", "heat_of_reaction_kj_per_mol": -129.1}
{"reaction": "C=CCC1CN1[N+](=O)[O-] + water, O → CC(O)CC1CN1[N+](=O)[O-]", "type": "addition of water to the C=C bond", "heat_of_reaction_kj_per_mol": -54.1}
{"reaction": "C=CCC1CN1[N+](=O)[O-] + hydrogen chloride, Cl → CC(Cl)CC1CN1[N+](=O)[O-]", "type": "addition of hydrogen chloride to the C=C bond", "heat_of_reaction_kj_per_mol": -73.4}
{"reaction": "C=CCC1CN1[N+](=O)[O-] + hydrogen chloride, Cl → O=[N+]([O-])N1CC1CCCCl", "type": "addition of hydrogen chloride to the C=C bond", "heat_of_reaction_kj_per_mol": -64.7}
{"reaction": "CN(C)c1cc(N)nc(C=O)n1 + methanol, CO → COC(O)c1nc(N)cc(N(C)C)n1", "type": "addition of methanol to the carbonyl group", "heat_of_reaction_kj_per_mol": -59.2}
{"reaction": "CN(C)c1cc(N)nc(C=O)n1 + hydrogen cyanide, C#N → CN(C)c1cc(N)nc(C(O)C#N)n1", "type": "addition of hydrogen cyanide to the carbonyl group", "heat_of_reaction_kj_per_mol": -73.0}
{"reaction": "CN(C)c1cc(N)nc(C=O)n1 + hydrogen, [H][H] → CN(C)c1cc(N)nc(CO)n1", "type": "hydrogenation of the C=O bond", "heat_of_reaction_kj_per_mol": -92.6}
{"reaction": "CN(C)c1cc(N)nc(C=O)n1 + methylamine, CN → CN=Cc1nc(N)cc(N(C)C)n1 + water, O", "type": "imine formation with methylamine", "heat_of_reaction_kj_per_mol": -23.8}
{"reaction": "CN(C)c1cc(N)nc(C=O)n1 + water, O → CN(C)c1cc(N)nc(C(O)O)n1", "type": "hydration of the carbonyl group", "heat_of_reaction_kj_per_mol": -38.1}
{"reaction": "CN(C)c1cc(N)nc(C=O)n1 + chlorine, ClCl → CN(C)c1nc(C=O)nc(N)c1Cl + hydrogen chloride, Cl", "type": "chlorination of the aromatic ring", "heat_of_reaction_kj_per_mol": -103.3}
{"reaction": "CN(C)c1cc(N)nc(C=O)n1 + methane, C → formaldehyde, C=O + Cc1nc(N)cc(N(C)C)n1", "type": "exchange of groups with methane", "heat_of_reaction_kj_per_mol": 28.0}
{"reaction": "CN(C)c1cc(N)nc(C=O)n1 + hydroxylamine, NO → CN(C)c1cc(N)nc(C=NO)n1 + water, O", "type": "oxime formation", "heat_of_reaction_kj_per_mol": -68.6}
{"reaction": "C=CC1CCCC(C#N)N1 + hydrogen bromide, Br → N#CC1CCCC(CCBr)N1", "type": "addition of hydrogen bromide to the C=C bond", "heat_of_reaction_kj_per_mol": -63.9}
{"reaction": "C=CC1CCCC(C#N)N1 + methane, C → ethylene, C=C + CC1CCCC(C#N)N1", "type": "exchange of groups with methane", "heat_of_reaction_kj_per_mol": 18.1}
{"reaction": "C=CC1CCCC(C#N)N1 + water, O → C=CC1CCCC(C(N)=O)N1", "type": "addition of water to the C≡N bond", "heat_of_reaction_kj_per_mol": -81.6}
{"reaction": "C=CC1CCCC(C#N)N1 + bromine, BrBr → N#CC1CCCC(C(Br)CBr)N1", "type": "addition of bromine to the C=C bond", "heat_of_reaction_kj_per_mol": -115.9}
{"reaction": "C=CC1CCCC(C#N)N1 + hydrogen bromide, Br → CC(Br)C1CCCC(C#N)N1", "type": "addition of hydrogen bromide to the C=C bond", "heat_of_reaction_kj_per_mol": -82.7}
{"reaction": "C=CC1CCCC(C#N)N1 + chlorine, ClCl → C=CC1(Cl)CCCC(C#N)N1 + hydrogen chloride, Cl", "type": "chlorination of a saturated carbon", "heat_of_reaction_kj_per_mol": -143.7}
{"reaction": "C=CC1CCCC(C#N)N1 + hydrogen chloride, Cl → N#CC1CCCC(CCCl)N1", "type": "addition of hydrogen chloride to the C=C bond", "heat_of_reaction_kj_per_mol": -58.4}
{"reaction": "C=CC1CCCC(C#N)N1 + water, O → CC(O)C1CCCC(C#N)N1", "type": "addition of water to the C=C bond", "heat_of_reaction_kj_per_mol": -54.8}
{"reaction": "O=C(NCc1ccccc1)C(S)CC1CC1 + nitric acid, O[N+](=O)[O-] → O=C(NCc1ccc([N+](=O)[O-])cc1)C(S)CC1CC1 + water, O", "type": "nitration of the aromatic ring with nitric acid", "heat_of_reaction_kj_per_mol": -122.1}
{"reaction": "O=C(NCc1ccccc1)C(S)CC1CC1 + chlorine, ClCl → O=C(NCc1ccc(Cl)cc1)C(S)CC1CC1 + hydrogen chloride, Cl", "type": "chlorination of the aromatic ring", "heat_of_reaction_kj_per_mol": -119.7}
{"reaction": "O=C(NCc1ccccc1)C(S)CC1CC1 + methane, C → ethylcyclopropane, CCC1CC1 + O=C(CS)NCc1ccccc1", "type": "exchange of groups with methane", "heat_of_reaction_kj_per_mol": 26.3}
{"reaction": "O=C(NCc1ccccc1)C(S)CC1CC1 + chlorine, ClCl → O=C(NCc1ccccc1)C(S)CC1(Cl)CC1 + hydrogen chloride, Cl", "type": "chlorination of a saturated carbon", "heat_of_reaction_kj_per_mol": -127.0}
{"reaction": "O=C(NCc1ccccc1)C(S)CC1CC1 + hydrogen, [H][H] → CCCCC(S)C(=O)NCc1ccccc1", "type": "opening of the three-membered ring with hydrogen", "heat_of_reaction_kj_per_mol": -143.5}
{"reaction": "O=C(NCc1ccccc1)C(S)CC1CC1 + hydrogen, [H][H] → CC(C)CC(S)C(=O)NCc1ccccc1", "type": "opening of the three-membered ring with hydrogen", "heat_of_reaction_kj_per_mol": -150.1}
{"reaction": "O=C(NCc1ccccc1)C(S)CC1CC1 + chlorine, ClCl → O=C(NCc1ccccc1)C(S)C(Cl)C1CC1 + hydrogen chloride, Cl", "type": "chlorination of a saturated carbon", "heat_of_reaction_kj_per_mol": -121.7}
{"reaction": "O=C(NCc1ccccc1)C(S)CC1CC1 + methane, C → CC(=O)NCc1ccccc1 + SCCC1CC1", "type": "exchange of groups with methane", "heat_of_reaction_kj_per_mol": 25.6}
{"reaction": "NCc1ccc(N)cc1 + nitric acid, O[N+](=O)[O-] → NCc1ccc(N)c([N+](=O)[O-])c1 + water, O", "type": "nitration of the aromatic ring with nitric acid", "heat_of_reaction_kj_per_mol": -138.6}
{"reaction": "NCc1ccc(N)cc1 + chlorine, ClCl → NCc1ccc(N)cc1Cl + hydrogen chloride, Cl", "type": "chlorination of the aromatic ring", "heat_of_reaction_kj_per_mol": -128.1}
{"reaction": "NCc1ccc(N)cc1 + methane, C → methylamine, CN + Cc1ccc(N)cc1", "type": "exchange of groups with methane", "heat_of_reaction_kj_per_mol": 18.0}
{"reaction": "NCc1ccc(N)cc1 + chlorine, ClCl → Nc1ccc(C(N)Cl)cc1 + hydrogen chloride, Cl", "type": "chlorination of a saturated carbon", "heat_of_reaction_kj_per_mol": -145.5}
{"reaction": "NCc1ccc(N)cc1 + nitric acid, O[N+](=O)[O-] → NCc1ccc(N)cc1[N+](=O)[O-] + water, O", "type": "nitration of the aromatic ring with nitric acid", "heat_of_reaction_kj_per_mol": -124.7}
{"reaction": "NCc1ccc(N)cc1 + chlorine, ClCl → NCc1ccc(N)c(Cl)c1 + hydrogen chloride, Cl", "type": "chlorination of the aromatic ring", "heat_of_reaction_kj_per_mol": -128.8}
{"reaction": "O=CCCC(=O)OC(F)(F)F + chlorine, ClCl → O=CC(Cl)CC(=O)OC(F)(F)F + hydrogen chloride, Cl", "type": "chlorination of a saturated carbon", "heat_of_reaction_kj_per_mol": -108.7}
{"reaction": "O=CCCC(=O)OC(F)(F)F + hydrogen, [H][H] → O=C(CCCO)OC(F)(F)F", "type": "hydrogenation of the C=O bond", "heat_of_reaction_kj_per_mol": -71.3}
{"reaction": "O=CCCC(=O)OC(F)(F)F + hydroxylamine, NO → O=C(CCC=NO)OC(F)(F)F + water, O", "type": "oxime formation", "heat_of_reaction_kj_per_mol": -50.5}
{"reaction": "O=CCCC(=O)OC(F)(F)F + water, O → O=C(CCC(O)O)OC(F)(F)F", "type": "hydration of the carbonyl group", "heat_of_reaction_kj_per_mol": -31.4}
{"reaction": "O=CCCC(=O)OC(F)(F)F + methanol, CO → COC(O)CCC(=O)OC(F)(F)F", "type": "addition of methanol to the carbonyl group", "heat_of_reaction_kj_per_mol": -49.3}
{"reaction": "O=CCCC(=O)OC(F)(F)F + methylamine, CN → CN=CCCC(=O)OC(F)(F)F + water, O", "type": "imine formation with methylamine", "heat_of_reaction_kj_per_mol": -25.3}
{"reaction": "O=CCCC(=O)OC(F)(F)F + methane, C → CCCC=O + O=COC(F)(F)F", "type": "exchange of groups with methane", "heat_of_reaction_kj_per_mol": 47.9}
{"reaction": "O=CCCC(=O)OC(F)(F)F + hydrogen peroxide, OO → O=C(O)CCC(=O)OC(F)(F)F + water, O", "type": "oxidation of the C(=O)-H group with hydrogen peroxide", "heat_of_reaction_kj_per_mol": -370.6}
{"reaction": "O=Cc1cc(C(F)(F)F)ccn1 + nitric acid, O[N+](=O)[O-] → O=Cc1nccc(C(F)(F)F)c1[N+](=O)[O-] + water, O", "type": "nitration of the aromatic ring with nitric acid", "heat_of_reaction_kj_per_mol": -65.1}
{"reaction": "O=Cc1cc(C(F)(F)F)ccn1 + hydroxylamine, NO → ON=Cc1cc(C(F)(F)F)ccn1 + water, O", "type": "oxime formation", "heat_of_reaction_kj_per_mol": -59.1}
{"reaction": "O=Cc1cc(C(F)(F)F)ccn1 + chlorine, ClCl → O=Cc1cc(C(F)(F)F)cc(Cl)n1 + hydrogen chloride, Cl", "type": "chlorination of the aromatic ring", "heat_of_reaction_kj_per_mol": -122.2}
{"reaction": "O=Cc1cc(C(F)(F)F)ccn1 + hydrogen cyanide, C#N → N#CC(O)c1cc(C(F)(F)F)ccn1", "type": "addition of hydrogen cyanide to the carbonyl group", "heat_of_reaction_kj_per_mol": -49.2}
{"reaction": "O=Cc1cc(C(F)(F)F)ccn1 + methylamine, CN → CN=Cc1cc(C(F)(F)F)ccn1 + water, O", "type": "imine formation with methylamine", "heat_of_reaction_kj_per_mol": -30.1}
{"reaction": "O=Cc1cc(C(F)(F)F)ccn1 + hydrogen peroxide, OO → O=C(O)c1cc(C(F)(F)F)ccn1 + water, O", "type": "oxidation of the C(=O)-H group with hydrogen peroxide", "heat_of_reaction_kj_per_mol": -366.0}
{"reaction": "O=Cc1cc(C(F)(F)F)ccn1 + methane, C → Cc1ccnc(C=O)c1 + fluoroform, FC(F)F", "type": "exchange of groups with methane", "heat_of_reaction_kj_per_mol": 7.2}
{"reaction": "O=Cc1cc(C(F)(F)F)ccn1 + hydrogen, [H][H] → OCc1cc(C(F)(F)F)ccn1", "type": "hydrogenation of the C=O bond", "heat_of_reaction_kj_per_mol": -75.9}
{"reaction": "O=[N+]([O-])Nc1ccc(O)o1 + chlorine, ClCl → O=[N+]([O-])Nc1cc(Cl)c(O)o1 + hydrogen chloride, Cl", "type": "chlorination of the aromatic ring", "heat_of_reaction_kj_per_mol": -105.2}
{"reaction": "O=[N+]([O-])Nc1ccc(O)o1 + nitric acid, O[N+](=O)[O-] → O=[N+]([O-])Nc1oc(O)cc1[N+](=O)[O-] + water, O", "type": "nitration of the aromatic ring with nitric acid", "heat_of_reaction_kj_per_mol": -106.7}
{"reaction": "O=[N+]([O-])Nc1ccc(O)o1 + nitric acid, O[N+](=O)[O-] → O=[N+]([O-])Nc1cc([N+](=O)[O-])c(O)o1 + water, O", "type": "nitration of the aromatic ring with nitric acid", "heat_of_reaction_kj_per_mol": -130.2}
{"reaction": "O=[N+]([O-])Nc1ccc(O)o1 + chlorine, ClCl → O=[N+]([O-])Nc1oc(O)cc1Cl + hydrogen chloride, Cl", "type": "chlorination of the aromatic ring", "heat_of_reaction_kj_per_mol": -107.6}
{"reaction": "NCNS(=O)(=O)c1cccc(F)c1 + nitric acid, O[N+](=O)[O-] → NCNS(=O)(=O)c1cc(F)cc([N+](=O)[O-])c1 + water, O", "type": "nitration of the aromatic ring with nitric acid", "heat_of_reaction_kj_per_mol": -110.5}
{"reaction": "NCNS(=O)(=O)c1cccc(F)c1 + chlorine, ClCl → NCNS(=O)(=O)c1cc(F)ccc1Cl + hydrogen chloride, Cl", "type": "chlorination of the aromatic ring", "heat_of_reaction_kj_per_mol": -112.4}
{"reaction": "NCNS(=O)(=O)c1cccc(F)c1 + chlorine, ClCl → NCNS(=O)(=O)c1ccc(Cl)c(F)c1 + hydrogen chloride, Cl", "type": "chlorination of the aromatic ring", "heat_of_reaction_kj_per_mol": -107.1}
{"reaction": "NCNS(=O)(=O)c1cccc(F)c1 + nitric acid, O[N+](=O)[O-] → NCNS(=O)(=O)c1ccc([N+](=O)[O-])c(F)c1 + water, O", "type": "nitration of the aromatic ring with nitric acid", "heat_of_reaction_kj_per_mol": -86.9}
{"reaction": "NCNS(=O)(=O)c1cccc(F)c1 + chlorine, ClCl → NC(Cl)NS(=O)(=O)c1cccc(F)c1 + hydrogen chloride, Cl", "type": "chlorination of a saturated carbon", "heat_of_reaction_kj_per_mol": -133.7}
{"reaction": "CC(=O)C1CCC(Cc2ccccc2)C1 + hydrogen cyanide, C#N → CC(O)(C#N)C1CCC(Cc2ccccc2)C1", "type": "addition of hydrogen cyanide to the carbonyl group", "heat_of_reaction_kj_per_mol": -48.5}
{"reaction": "CC(=O)C1CCC(Cc2ccccc2)C1 + chlorine, ClCl → O=C(CCl)C1CCC(Cc2ccccc2)C1 + hydrogen chloride, Cl", "type": "chlorination of a saturated carbon", "heat_of_reaction_kj_per_mol": -104.3}
{"reaction": "CC(=O)C1CCC(Cc2ccccc2)C1 + nitric acid, O[N+](=O)[O-] → CC(=O)C1CCC(Cc2ccc([N+](=O)[O-])cc2)C1 + water, O", "type": "nitration of the aromatic ring with nitric acid", "heat_of_reaction_kj_per_mol": -133.2}
{"reaction": "CC(=O)C1CCC(Cc2ccccc2)C1 + water, O → CC(O)(O)C1CCC(Cc2ccccc2)C1", "type": "hydration of the carbonyl group", "heat_of_reaction_kj_per_mol": -22.0}
{"reaction": "CC(=O)C1CCC(Cc2ccccc2)C1 + hydroxylamine, NO → CC(=NO)C1CCC(Cc2ccccc2)C1 + water, O", "type": "oxime formation", "heat_of_reaction_kj_per_mol": -43.7}
{"reaction": "CC(=O)C1CCC(Cc2ccccc2)C1 + chlorine, ClCl → CC(=O)C1CCC(Cc2cccc(Cl)c2)C1 + hydrogen chloride, Cl", "type": "chlorination of the aromatic ring", "heat_of_reaction_kj_per_mol": -124.4}
{"reaction": "CC(=O)C1CCC(Cc2ccccc2)C1 + chlorine, ClCl → CC(=O)C1CCC(Cc2ccc(Cl)cc2)C1 + hydrogen chloride, Cl", "type": "chlorination of the aromatic ring", "heat_of_reaction_kj_per_mol": -123.2}
{"reaction": "CC(=O)C1CCC(Cc2ccccc2)C1 + methane, C → CC1CCC(Cc2ccccc2)C1 + acetaldehyde, CC=O", "type": "exchange of groups with methane", "heat_of_reaction_kj_per_mol": 41.7}